**Conformers (calculated, gas phase, atoms numbered as in the SMILES, hydrogens last, machine-learned potential, ±0.4 kJ/mol)**

NC(=O)c1onnc1/N=C\[C@@H]1CCSc2cnoc2C1

| conformer | shape | relative energy (kJ/mol) |
| --- | --- | --- |
| 1 | H21-N1-C2-O3 179°; N1-C2-C4-O5 179°; N7-C8-N9-C10 9°; N9-C10-C11-C12 -84°; hydrogen bond N1-H···N9 2.10 Å | 0.0 |
| 2 | H21-N1-C2-O3 -178°; N1-C2-C4-O5 -178°; N7-C8-N9-C10 -13°; N9-C10-C11-C12 -148°; hydrogen bond N1-H···N9 2.11 Å | 2.9 |
| 3 | H21-N1-C2-O3 -178°; N1-C2-C4-O5 -179°; N7-C8-N9-C10 -7°; N9-C10-C11-C12 -149°; hydrogen bond N1-H···N9 2.10 Å | 4.8 |
| 4 | H21-N1-C2-O3 1°; N1-C2-C4-O5 177°; N7-C8-N9-C10 17°; N9-C10-C11-C12 -91°; hydrogen bond N1-H···N9 2.12 Å | 5.1 |
| 5 | H21-N1-C2-O3 178°; N1-C2-C4-O5 -10°; N7-C8-N9-C10 -91°; N9-C10-C11-C12 -82° | 9.3 |

C#CCC(=O)C1CC1

| conformer | shape | relative energy (kJ/mol) |
| --- | --- | --- |
| 1 | C2-C3-C4-O5 -132°; C3-C4-C6-C7 -150° | 0.0 |
| 2 | C2-C3-C4-O5 0°; C3-C4-C6-C7 -148° | 3.9 |

16
C#CCC(=O)C1CC1 conformer 1, 0.0 kJ/mol
C 1.8730 -1.3798 2.1334
C 0.7409 -1.3602 1.7219
C -0.6263 -1.3011 1.2149
C -0.8955 -0.0557 0.3758
O -1.8837 0.6160 0.5755
C 0.0727 0.2557 -0.7003
C 0.2575 1.7185 -1.0419
C -0.5027 0.8467 -1.9722
H 2.8660 -1.4013 2.5072
H -0.8146 -2.1705 0.5791
H -1.3470 -1.3159 2.0294
H 0.9315 -0.3919 -0.7843
H -0.3123 2.4065 -0.4365
H 1.2529 2.0288 -1.3172
H -1.5761 0.9585 -1.9879
H -0.0362 0.5456 -2.8969

16
C#CCC(=O)C1CC1 conformer 2, 3.9 kJ/mol
C -1.2269 -0.6497 -3.5886
C -1.2239 -0.5683 -2.3877
C -1.2264 -0.4715 -0.9364
C 0.0882 0.0104 -0.3371
O 1.0553 0.2824 -1.0093
C 0.0958 0.1193 1.1434
C 0.9551 1.2152 1.7371
C 1.4047 -0.1966 1.8369
H -1.2196 -0.7173 -4.6477
H -2.0124 0.2086 -0.5987
H -1.4568 -1.4412 -0.4876
H -0.8188 -0.1371 1.6574
H 0.5782 1.7017 2.6225
H 1.4592 1.8433 1.0187
H 1.3407 -0.6934 2.7918
H 2.2074 -0.5055 1.1851